Bonds broken and formed (computed, isolated molecules, 298.15 K, bond dissociation enthalpies in kJ/mol, machine-learned potential, ±2 kJ/mol)

N#CNNc1c(N)nsc1C(=O)O + S → O=C(O)S + N#CNNc1csnc1N; broken C-C in N#CNNc1c(N)nsc1C(=O)O 468.7, S-H in S 380.5; formed C-S in O=C(O)S 326.6, C-H in N#CNNc1csnc1N 489.4; ΔH 849.2 - 816.0 = 33.2 kJ/mol